Calculated effects of one substituent (isolated molecules, 298.15 K, machine-learned potential, ±2 kJ/mol):

Bond dissociation enthalpy

substituent: molecule; product; bond dissociation enthalpy (kJ/mol)
H: COC(=O)CN=[N+]=[N-]; C[O] + [N-]=[N+]=NC[C]=O; 418
chloro: [N-]=[N+]=NCC(=O)OCCl; [N-]=[N+]=NC[C]=O + [O]CCl; 397
hydroxy: [N-]=[N+]=NCC(=O)OCO; [N-]=[N+]=NC[C]=O + [O]CO; 413
formyl: [N-]=[N+]=NCC(=O)OCC=O; [N-]=[N+]=NC[C]=O + [O]CC=O; 417
fluoro: [N-]=[N+]=NCC(=O)OCF; [N-]=[N+]=NC[C]=O + [O]CF; 393
ethyl: CCCOC(=O)CN=[N+]=[N-]; CCC[O] + [N-]=[N+]=NC[C]=O; 418
isopropyl: CC(C)COC(=O)CN=[N+]=[N-]; CC(C)C[O] + [N-]=[N+]=NC[C]=O; 418
methylthio: CSCOC(=O)CN=[N+]=[N-]; CSC[O] + [N-]=[N+]=NC[C]=O; 405

Deprotonation enthalpy

substituent: molecule; product; deprotonation enthalpy (kJ/mol)
acetoxy: COC(=O)CS(=O)(=O)NCOC(C)=O; COC(=O)CS(=O)(=O)[N-]COC(C)=O; 1403
dimethylamino: COC(=O)CS(=O)(=O)NCN(C)C; COC(=O)CS(=O)(=O)[N-]CN(C)C; 1426
ethynyl: C#CCNS(=O)(=O)CC(=O)OC; C#CC[N-]S(=O)(=O)CC(=O)OC; 1423
amino: COC(=O)CS(=O)(=O)NCN; COC(=O)CS(=O)(=O)[N-]CN; 1427
methoxycarbonyl: COC(=O)CNS(=O)(=O)CC(=O)OC; COC(=O)C[N-]S(=O)(=O)CC(=O)OC; 1425
ethyl: CCCNS(=O)(=O)CC(=O)OC; CCC[N-]S(=O)(=O)CC(=O)OC; 1437
methoxy: COCNS(=O)(=O)CC(=O)OC; COC[N-]S(=O)(=O)CC(=O)OC; 1417
H: CNS(=O)(=O)CC(=O)OC; C[N-]S(=O)(=O)CC(=O)OC; 1442
mercapto: COC(=O)CS(=O)(=O)NCS; COC(=O)CS(=O)(=O)[N-]CS; 1414
formyl: COC(=O)CS(=O)(=O)NCC=O; COC(=O)CS(=O)(=O)[N-]CC=O; 1407
aminomethyl: COC(=O)CS(=O)(=O)NCCN; COC(=O)CS(=O)(=O)[N-]CCN; 1426
trifluoromethyl: COC(=O)CS(=O)(=O)NCC(F)(F)F; COC(=O)CS(=O)(=O)[N-]CC(F)(F)F; 1395